Molecules relaxed and distorted, computed positions (Å). Atoms in the order of the SMILES, hydrogens last

C=C[C@@H](C=O)c1ccco1

Relaxed:
18
positions
C 1.616 -1.490 -0.847
C 1.935 -0.420 -0.122
C 0.950 0.521 0.533
C 1.231 1.920 -0.004
O 1.964 2.699 0.550
C -0.478 0.151 0.349
C -1.435 -0.284 1.209
C -2.621 -0.480 0.430
C -2.294 -0.146 -0.840
O -0.991 0.243 -0.912
H 0.588 -1.772 -1.025
H 2.389 -2.113 -1.272
H 2.975 -0.160 0.033
H 1.160 0.556 1.603
H 0.741 2.168 -0.960
H -1.308 -0.444 2.265
H -3.581 -0.822 0.772
H -2.841 -0.124 -1.764

260.9 kcal/mol higher:
18
positions
C 1.566 -1.426 -0.942
C 1.859 -0.322 -0.143
C 0.973 0.529 0.375
C 1.199 2.171 0.189
O 1.936 2.562 0.630
C -0.587 0.131 0.217
C -1.462 -0.171 1.336
C -2.607 -0.396 0.478
C -2.072 -0.136 -0.977
O -0.901 0.266 -0.904
H 0.520 -1.629 -1.114
H 2.301 -2.096 -1.400
H 2.777 -0.197 0.115
H 1.148 0.448 1.671
H 0.751 2.246 -0.893
H -1.453 -0.661 2.315
H -3.625 -0.705 0.778
H -2.927 0.089 -1.775

COC(=O)[C@@H](C=O)CCCO

87.0 kcal/mol higher:
23
positions
C -0.208 3.179 0.346
O -0.930 2.028 0.189
C -0.217 0.857 -0.393
O 1.024 1.093 -0.620
C -0.925 -0.237 -0.573
C -1.627 -0.153 -1.854
O -1.765 0.822 -2.692
C -0.013 -1.600 -0.627
C 0.396 -2.160 0.675
C 1.388 -1.159 1.590
O 2.451 -0.924 0.823
H 0.071 3.587 -0.550
H -1.020 3.739 0.608
H 0.579 3.081 1.141
H -1.657 -0.437 0.294
H -2.362 -1.039 -2.091
H 0.853 -1.388 -1.231
H -0.614 -2.176 -1.226
H 0.974 -3.082 0.507
H -0.438 -2.291 1.418
H 0.651 -0.197 1.882
H 1.424 -1.737 2.486
H 2.366 -0.268 0.171

Relaxed:
23
positions
C -0.308 3.199 0.331
O -0.942 1.919 0.188
C -0.170 0.974 -0.341
O 0.992 1.137 -0.628
C -0.944 -0.302 -0.570
C -1.717 -0.159 -1.869
O -1.665 0.797 -2.596
C -0.063 -1.552 -0.640
C 0.386 -2.085 0.717
C 1.282 -1.144 1.509
O 2.479 -0.830 0.833
H 0.035 3.550 -0.638
H -1.069 3.856 0.733
H 0.538 3.123 1.009
H -1.688 -0.411 0.224
H -2.337 -1.037 -2.122
H 0.803 -1.331 -1.264
H -0.626 -2.337 -1.150
H 0.930 -3.016 0.557
H -0.493 -2.323 1.324
H 0.739 -0.232 1.784
H 1.569 -1.629 2.441
H 2.267 -0.165 0.169